Calculated geometry and vibrations (gas phase, Å, at the energy minimum)

N#C/C=N\OC(=O)CCl, C4H3ClN2O2:

12
C4H3ClN2O2
Cl -0.132 -0.470 3.713
C 0.144 -0.720 1.996
O -0.784 1.486 1.551
C -0.166 0.803 -2.225
N 0.914 -1.439 -2.950
H -0.420 1.520 -2.990
H 1.204 -0.887 1.825
O -0.053 0.137 -0.143
N -0.430 1.148 -1.021
H -0.400 -1.603 1.672
C -0.309 0.468 1.179
C 0.433 -0.444 -2.608

Vibrational wavenumbers, cm⁻¹: 27, 50, 80, 120, 167, 262, 285, 342, 399, 546, 596, 648, 752, 821, 878, 924, 941, 976, 1026, 1113, 1207, 1322, 1341, 1462, 1644, 1890, 2282, 3095, 3152, 3224
Zero-point energy: 45.1 kcal/mol
Entropy at 298.15 K (vibrations below 60 cm^-1 counted as 60): 406.6 J/(mol K)
Rotational constants (GHz): 3.636, 0.598, 0.515

O=[N+]([O-])c1ccc2c(O)c[nH]c2c1, C8H6N2O3:

19
C8H6N2O3
C -0.363 0.150 -0.868
C 0.446 -1.289 1.322
C 0.202 0.791 0.257
H -1.356 1.738 -3.495
H -0.365 3.373 -1.645
H -0.204 -3.037 0.266
H 0.562 2.840 0.637
C -0.108 -1.965 0.223
N 0.239 2.134 0.004
C -0.297 2.374 -1.251
O 0.721 -3.290 2.434
C 0.618 0.079 1.378
C -0.669 1.180 -1.804
C -0.515 -1.243 -0.879
H -0.945 -1.740 -1.737
O -1.232 0.917 -3.014
O 1.346 -1.477 3.438
N 0.869 -2.077 2.483
H 1.051 0.541 2.251

Vibrational wavenumbers, cm⁻¹: 53, 88, 180, 203, 211, 244, 262, 266, 366, 408, 426, 478, 546, 588, 602, 607, 623, 746, 753, 756, 771, 792, 839, 845, 900, 953, 978, 1081, 1093, 1109, 1141, 1216, 1263, 1270, 1333, 1374, 1381, 1402, 1483, 1499, 1530, 1582, 1616, 1647, 1672, 3210, 3230, 3241, 3262, 3701, 3858
Zero-point energy: 85.3 kcal/mol
Entropy at 298.15 K (vibrations below 60 cm^-1 counted as 60): 420.4 J/(mol K)
Rotational constants (GHz): 2.220, 0.482, 0.396

C[C@@H]1CC[C@@]2(C(F)F)c3[nH]ncc3[C@@]2(C#Cc2ncccn2)C1, C17H16F2N4:

39
C17H16F2N4
C -0.440 -1.966 -1.253
C 3.632 -0.060 -0.309
H -2.468 0.086 3.640
F 0.060 -2.807 -0.313
H -2.913 -2.190 -0.129
C -1.278 -0.887 -0.608
C -3.168 -0.349 0.973
H -2.644 1.736 1.084
C 5.714 0.467 0.407
C -1.456 2.315 -1.863
H -0.350 1.548 1.789
C -0.861 0.644 1.451
H -1.747 -1.974 1.160
N -2.338 1.931 -2.789
N 4.053 -0.869 -1.290
H 0.389 -1.581 -1.844
H -3.823 0.042 0.193
C -2.371 0.817 1.607
H -2.169 1.822 3.522
C 6.266 -0.342 -0.575
C -1.077 1.197 -1.090
C -2.293 -1.448 0.375
C 1.013 0.210 -0.085
H 5.719 -1.652 -2.200
C -2.718 0.990 3.080
N -2.535 0.598 -2.613
H 6.339 1.013 1.101
C -1.771 0.151 -1.599
H -0.505 -0.172 2.086
C 5.374 -0.999 -1.409
H -1.160 3.349 -1.827
C -0.433 0.345 0.016
H -3.147 0.114 -3.242
H 7.333 -0.454 -0.685
H -3.783 1.180 3.209
C 2.211 0.094 -0.174
N 4.399 0.618 0.555
F -1.238 -2.715 -2.071
H -3.818 -0.799 1.725

Vibrational wavenumbers, cm⁻¹: 12, 25, 27, 42, 59, 75, 101, 117, 137, 154, 172, 205, 238, 263, 269, 280, 299, 332, 348, 357, 402, 410, 426, 452, 478, 496, 538, 546, 562, 570, 599, 636, 646, 669, 685, 735, 751, 753, 799, 811, 820, 834, 872, 879, 929, 957, 968, 987, 1002, 1004, 1009, 1023, 1030, 1061, 1078, 1090, 1096, 1104, 1112, 1124, 1130, 1145, 1198, 1206, 1207, 1223, 1230, 1238, 1267, 1281, 1282, 1308, 1321, 1349, 1364, 1375, 1383, 1385, 1390, 1400, 1414, 1425, 1451, 1455, 1463, 1482, 1497, 1502, 1506, 1508, 1523, 1596, 1601, 1616, 2303, 3025, 3028, 3037, 3044, 3051, 3079, 3081, 3098, 3102, 3110, 3119, 3179, 3182, 3222, 3262, 3688
Zero-point energy: 192.7 kcal/mol
Entropy at 298.15 K (vibrations below 60 cm^-1 counted as 60): 608.2 J/(mol K)
Rotational constants (GHz): 0.406, 0.152, 0.145